Conformers (computed, isolated molecules, atoms numbered as in the SMILES, hydrogens last, machine-learned potential, ±0.1 kcal/mol)

O=C(C1OCCO1)[C@H]1CCN[C@@H]1/C=N\O:

conformer: shape, relative energy (kcal/mol)
1: O1-C2-C3-O4 100°; O1-C2-C8-C9 -66°; N11-C12-C13-N14 176°; C13-N14-O15-H29 -176°, 0.00
2: O1-C2-C3-O4 137°; O1-C2-C8-C9 -83°; N11-C12-C13-N14 176°; C13-N14-O15-H29 -179°, 0.64
3: O1-C2-C3-O4 120°; O1-C2-C8-C9 -82°; N11-C12-C13-N14 175°; C13-N14-O15-H29 177°, 0.65
4: O1-C2-C3-O4 -119°; O1-C2-C8-C9 -40°; N11-C12-C13-N14 -44°; C13-N14-O15-H29 20°; hydrogen bond O15-H···N11 1.82 Å, 1.32
5: O1-C2-C3-O4 -113°; O1-C2-C8-C9 -30°; N11-C12-C13-N14 -55°; C13-N14-O15-H29 178°, 2.45

O=C(CC1CNNC1)[C@]1(CO)CCCS1:

1: O1-C2-C3-C4 114°; C2-C3-C4-C5 -64°; O1-C2-C9-C10 36°; C2-C9-C10-O11 -67°; C9-C10-O11-H27 57°; hydrogen bond O11-H···O1 1.98 Å, 0.00
2: O1-C2-C3-C4 -80°; C2-C3-C4-C5 178°; O1-C2-C9-C10 121°; C2-C9-C10-O11 73°; C9-C10-O11-H27 61°, 0.51
3: O1-C2-C3-C4 22°; C2-C3-C4-C5 -72°; O1-C2-C9-C10 14°; C2-C9-C10-O11 -65°; C9-C10-O11-H27 66°; hydrogen bond O11-H···O1 2.06 Å, 1.52
4: O1-C2-C3-C4 -1°; C2-C3-C4-C5 -174°; O1-C2-C9-C10 -7°; C2-C9-C10-O11 177°; C9-C10-O11-H27 -62°, 1.79
5: O1-C2-C3-C4 -28°; C2-C3-C4-C5 -56°; O1-C2-C9-C10 -7°; C2-C9-C10-O11 -180°; C9-C10-O11-H27 -64°, 2.32

SC/C=C\c1cccc(Cl)c1:

1: H12-S1-C2-C3 49°; S1-C2-C3-C4 -110°; C3-C4-C5-C6 39°, 0.00
2: H12-S1-C2-C3 -53°; S1-C2-C3-C4 -103°; C3-C4-C5-C6 42°, 0.31
3: H12-S1-C2-C3 53°; S1-C2-C3-C4 103°; C3-C4-C5-C6 140°, 0.36

CC(C)(C)C[C@H](Br)C(F)F:

1: C1-C2-C5-C6 57°; C2-C5-C6-Br7 -92°; C5-C6-C8-F9 -67°, 0.00
2: C1-C2-C5-C6 57°; C2-C5-C6-Br7 -92°; C5-C6-C8-F9 60°, 1.43
3: C1-C2-C5-C6 -176°; C2-C5-C6-Br7 -144°; C5-C6-C8-F9 65°, 2.01
4: C1-C2-C5-C6 161°; C2-C5-C6-Br7 -170°; C5-C6-C8-F9 -81°, 2.02

CC(C)(C)C(=O)CCC(=O)F:

1: C1-C2-C5-O6 17°; C2-C5-C7-C8 -160°; C5-C7-C8-C9 67°; C7-C8-C9-O10 7°, 0.00
2: C1-C2-C5-O6 -105°; C2-C5-C7-C8 179°; C5-C7-C8-C9 -69°; C7-C8-C9-O10 -15°, 0.67
3: C1-C2-C5-O6 -99°; C2-C5-C7-C8 -167°; C5-C7-C8-C9 -175°; C7-C8-C9-O10 3°, 1.13
4: C1-C2-C5-O6 -143°; C2-C5-C7-C8 169°; C5-C7-C8-C9 -57°; C7-C8-C9-O10 155°, 1.78